Computed bond dissociation enthalpies (gas phase, 298.15 K, from a machine-learned potential, ±0.02 eV)

CC(=O)C1CCN(F)C(=O)C1:

| bond | radicals formed | bond dissociation enthalpy (eV) |
| --- | --- | --- |
| F-N | CC(=O)C1CC[N]C(=O)C1 + fluorine atom, [F] | 3.090 |
| C-C | acetyl radical, C[C]=O + O=C1C[CH]CCN1F | 3.530 |
| C-C | methyl radical, [CH3] + O=[C]C1CCN(F)C(=O)C1 | 3.690 |
| C-H | CC(=O)[C]1CCN(F)C(=O)C1 + hydrogen atom, [H] | 3.873 |
| C-H | CC(=O)C1[CH]C(=O)N(F)CC1 + hydrogen atom, [H] | 4.080 |
| C-H | CC(=O)C1C[CH]N(F)C(=O)C1 + hydrogen atom, [H] | 4.099 |
| C-H | [CH2]C(=O)C1CCN(F)C(=O)C1 + hydrogen atom, [H] | 4.163 |
| C-H | CC(=O)C1[CH]CN(F)C(=O)C1 + hydrogen atom, [H] | 4.341 |

CC(=O)C1CCN(N)C(=O)C1:

| bond | radicals formed | bond dissociation enthalpy (eV) |
| --- | --- | --- |
| N-N | CC(=O)C1CC[N]C(=O)C1 + amino radical, [NH2] | 3.270 |
| C-C | acetyl radical, C[C]=O + NN1CC[CH]CC1=O | 3.550 |
| N-H | CC(=O)C1CCN([NH])C(=O)C1 + hydrogen atom, [H] | 3.606 |
| C-C | methyl radical, [CH3] + NN1CCC([C]=O)CC1=O | 3.683 |
| C-H | CC(=O)[C]1CCN(N)C(=O)C1 + hydrogen atom, [H] | 3.858 |
| C-H | CC(=O)C1C[CH]N(N)C(=O)C1 + hydrogen atom, [H] | 3.973 |
| C-H | CC(=O)C1[CH]C(=O)N(N)CC1 + hydrogen atom, [H] | 4.071 |
| C-H | [CH2]C(=O)C1CCN(N)C(=O)C1 + hydrogen atom, [H] | 4.164 |
| C-H | CC(=O)C1[CH]CN(N)C(=O)C1 + hydrogen atom, [H] | 4.348 |